Conformers (calculated, isolated molecules, atoms numbered as in the SMILES, hydrogens last, ±0.4 kJ/mol)

CCCCCCS(C)(=O)=O

| conformer | shape | relative energy (kJ/mol) |
| --- | --- | --- |
| 1 | C1-C2-C3-C4 -180°; C2-C3-C4-C5 -180°; C3-C4-C5-C6 180°; C4-C5-C6-S7 -180°; C5-C6-S7-C8 -180° | 0.0 |
| 2 | C1-C2-C3-C4 180°; C2-C3-C4-C5 -179°; C3-C4-C5-C6 180°; C4-C5-C6-S7 175°; C5-C6-S7-C8 66° | 0.5 |
| 3 | C1-C2-C3-C4 -180°; C2-C3-C4-C5 175°; C3-C4-C5-C6 64°; C4-C5-C6-S7 171°; C5-C6-S7-C8 65° | 2.2 |
| 4 | C1-C2-C3-C4 -177°; C2-C3-C4-C5 -66°; C3-C4-C5-C6 -176°; C4-C5-C6-S7 -174°; C5-C6-S7-C8 -66° | 2.7 |
| 5 | C1-C2-C3-C4 175°; C2-C3-C4-C5 59°; C3-C4-C5-C6 60°; C4-C5-C6-S7 175°; C5-C6-S7-C8 180° | 2.9 |

CCCCCP(=O)(O)O

| conformer | shape | relative energy (kJ/mol) |
| --- | --- | --- |
| 1 | C1-C2-C3-C4 -65°; C2-C3-C4-C5 -177°; C3-C4-C5-P6 -179°; C4-C5-P6-O7 58°; C5-P6-O8-H21 141° | 0.0 |
| 2 | C1-C2-C3-C4 175°; C2-C3-C4-C5 64°; C3-C4-C5-P6 176°; C4-C5-P6-O7 180°; C5-P6-O8-H21 -142° | 0.7 |
| 3 | C1-C2-C3-C4 -64°; C2-C3-C4-C5 -177°; C3-C4-C5-P6 -180°; C4-C5-P6-O7 -180°; C5-P6-O8-H21 -145° | 0.9 |
| 4 | C1-C2-C3-C4 58°; C2-C3-C4-C5 59°; C3-C4-C5-P6 176°; C4-C5-P6-O7 180°; C5-P6-O8-H21 -142° | 1.7 |
| 5 | C1-C2-C3-C4 -180°; C2-C3-C4-C5 -174°; C3-C4-C5-P6 -65°; C4-C5-P6-O7 -165°; C5-P6-O8-H21 -153° | 2.9 |